# Calculated conformers (isolated molecules, atoms numbered as in the SMILES, hydrogens last, from a machine-learned potential, ±0.4 kJ/mol)

## C(=N/[C@H]1CNC[C@H]2SCC[C@@H]21)/c1ccccc1C[C@@H]1CCNC1

{"conformer": "1", "shape": "C1-N2-C3-C4 97°; N2-C1-C12-C13 -99°; C16-C17-C18-C19 -101°; C17-C18-C19-C20 180°; N2 on C3 equatorial; S8 on C7 equatorial; C10 on C11 equatorial", "energy_above_the_lowest_kj_per_mol": 0.00}
{"conformer": "2", "shape": "C1-N2-C3-C4 120°; N2-C1-C12-C13 52°; C16-C17-C18-C19 -87°; C17-C18-C19-C20 61°; N2 on C3 equatorial; S8 on C7 equatorial; C10 on C11 equatorial", "energy_above_the_lowest_kj_per_mol": 4.54}
{"conformer": "3", "shape": "C1-N2-C3-C4 108°; N2-C1-C12-C13 -46°; C16-C17-C18-C19 87°; C17-C18-C19-C20 50°; N2 on C3 equatorial; S8 on C7 equatorial; C10 on C11 equatorial", "energy_above_the_lowest_kj_per_mol": 6.06}
{"conformer": "4", "shape": "C1-N2-C3-C4 121°; N2-C1-C12-C13 -63°; C16-C17-C18-C19 -98°; C17-C18-C19-C20 -175°", "energy_above_the_lowest_kj_per_mol": 21.15}

## C(=N/[C@H]1CNC[C@@H]2SCC[C@H]12)/c1ccccc1C[C@H]1CCNC1

{"conformer": "1", "shape": "C1-N2-C3-C4 113°; N2-C1-C12-C13 -66°; C16-C17-C18-C19 -97°; C17-C18-C19-C20 67°", "energy_above_the_lowest_kj_per_mol": 0.00}
{"conformer": "2", "shape": "C1-N2-C3-C4 116°; N2-C1-C12-C13 -63°; C16-C17-C18-C19 6°; C17-C18-C19-C20 68°", "energy_above_the_lowest_kj_per_mol": 0.47}
{"conformer": "3", "shape": "C1-N2-C3-C4 119°; N2-C1-C12-C13 -59°; C16-C17-C18-C19 -99°; C17-C18-C19-C20 60°", "energy_above_the_lowest_kj_per_mol": 2.59}
{"conformer": "4", "shape": "C1-N2-C3-C4 107°; N2-C1-C12-C13 -40°; C16-C17-C18-C19 92°; C17-C18-C19-C20 -57°", "energy_above_the_lowest_kj_per_mol": 6.47}
{"conformer": "5", "shape": "C1-N2-C3-C4 114°; N2-C1-C12-C13 -68°; C16-C17-C18-C19 -67°; C17-C18-C19-C20 -178°", "energy_above_the_lowest_kj_per_mol": 7.66}

## C[S@](=O)COC(=S)Cc1ccc([N+](=O)[O-])cc1

{"conformer": "1", "shape": "C1-S2-C4-O5 -180°; S2-C4-O5-C6 84°; C4-O5-C6-S7 9°; O5-C6-C8-C9 88°; C6-C8-C9-C10 -66°", "energy_above_the_lowest_kj_per_mol": 0.00}
{"conformer": "2", "shape": "C1-S2-C4-O5 -59°; S2-C4-O5-C6 -82°; C4-O5-C6-S7 -5°; O5-C6-C8-C9 -67°; C6-C8-C9-C10 -76°", "energy_above_the_lowest_kj_per_mol": 0.82}
{"conformer": "3", "shape": "C1-S2-C4-O5 61°; S2-C4-O5-C6 161°; C4-O5-C6-S7 10°; O5-C6-C8-C9 84°; C6-C8-C9-C10 114°", "energy_above_the_lowest_kj_per_mol": 2.57}
{"conformer": "4", "shape": "C1-S2-C4-O5 175°; S2-C4-O5-C6 -167°; C4-O5-C6-S7 -10°; O5-C6-C8-C9 -84°; C6-C8-C9-C10 -110°", "energy_above_the_lowest_kj_per_mol": 3.27}
{"conformer": "5", "shape": "C1-S2-C4-O5 176°; S2-C4-O5-C6 -170°; C4-O5-C6-S7 -9°; O5-C6-C8-C9 -82°; C6-C8-C9-C10 -107°", "energy_above_the_lowest_kj_per_mol": 3.35}

## NCc1cc[nH]c1C#C[C@H]1CCCc2ccccc2C1

{"conformer": "1", "shape": "H21-N1-C2-C3 177°; N1-C2-C3-C4 51°", "energy_above_the_lowest_kj_per_mol": 0.00}
{"conformer": "2", "shape": "H21-N1-C2-C3 54°; N1-C2-C3-C4 -85°", "energy_above_the_lowest_kj_per_mol": 0.07}
{"conformer": "3", "shape": "H21-N1-C2-C3 56°; N1-C2-C3-C4 -94°", "energy_above_the_lowest_kj_per_mol": 8.29}
{"conformer": "4", "shape": "H21-N1-C2-C3 56°; N1-C2-C3-C4 -84°", "energy_above_the_lowest_kj_per_mol": 8.81}
{"conformer": "5", "shape": "H21-N1-C2-C3 55°; N1-C2-C3-C4 -95°", "energy_above_the_lowest_kj_per_mol": 8.87}